**Calculated geometry and vibrations of N[C@@H]([SiH3])COc1ccccc1, C8H13NOSi (isolated molecules, Å, at the energy minimum)**

24
N[C@@H]([SiH3])COc1ccccc1 C8H13NOSi
N -0.984 -2.420 -1.909
C -0.646 -2.453 -0.484
Si 1.102 -3.160 -0.342
C -0.812 -1.130 0.237
O 0.162 -0.243 -0.293
C 0.158 1.043 0.157
C -0.690 1.517 1.154
C -0.609 2.856 1.538
C 0.301 3.714 0.942
C 1.147 3.226 -0.053
C 1.080 1.900 -0.445
H -0.415 -1.726 -2.376
H -1.951 -2.148 -2.045
H -1.314 -3.171 0.001
H 1.637 -2.916 1.014
H 1.984 -2.531 -1.342
H 1.050 -4.614 -0.585
H -1.814 -0.719 0.066
H -0.661 -1.252 1.314
H -1.404 0.868 1.634
H -1.269 3.219 2.312
H 0.354 4.749 1.245
H 1.863 3.883 -0.527
H 1.729 1.507 -1.214

Vibrational wavenumbers, cm⁻¹: 38, 47, 92, 124, 175, 178, 243, 255, 297, 353, 414, 420, 489, 516, 579, 622, 626, 676, 703, 730, 765, 831, 846, 879, 899, 940, 950, 960, 968, 978, 997, 1010, 1020, 1048, 1098, 1099, 1116, 1165, 1171, 1194, 1256, 1279, 1301, 1332, 1359, 1388, 1408, 1492, 1511, 1536, 1638, 1653, 1664, 2243, 2262, 2265, 2989, 3039, 3044, 3185, 3192, 3205, 3213, 3222, 3486, 3575
Zero-point energy: 121.9 kcal/mol
Entropy at 298.15 K (vibrations below 60 cm^-1 counted as 60): 444.7 J/(mol K)
Rotational constants (GHz): 2.376, 0.433, 0.414